Enthalpies of homolysis (computed, isolated molecules, 298.15 K, some bonds left out, from a machine-learned potential, ±1.9 kJ/mol):

C1CCN(C2CC2)C1:

| bond | radicals formed | enthalpy of homolysis (kJ/mol) |
| --- | --- | --- |
| C-H | [CH]1CC1N1CCCC1 + [H] | 457.6 |
| C-H | C1CCN([C]2CC2)C1 + [H] | 417.3 |
| C-H | [CH]1CCN(C2CC2)C1 + [H] | 408.1 |
| C-H | [CH]1CCCN1C1CC1 + [H] | 381.8 |
| C-N | C1CC[N]C1 + [CH]1CC1 | 369.4 |

C=CC1CCN(Br)C1:

| bond | radicals formed | enthalpy of homolysis (kJ/mol) |
| --- | --- | --- |
| C-H | [CH]=CC1CCN(Br)C1 + [H] | 466.1 |
| C-H | C=[C]C1CCN(Br)C1 + [H] | 453.2 |
| C-C | [CH]=C + BrN1C[CH]CC1 | 412.2 |
| C-H | C=CC1[CH]CN(Br)C1 + [H] | 410.6 |
| C-H | C=C[C]1CCN(Br)C1 + [H] | 345.3 |
| Br-N | C=CC1CC[N]C1 + [Br] | 188.0 |

C=CC1CCN(C)C1:

| bond | radicals formed | enthalpy of homolysis (kJ/mol) |
| --- | --- | --- |
| C-H | [CH]=CC1CCN(C)C1 + [H] | 465.6 |
| C-H | C=[C]C1CCN(C)C1 + [H] | 452.1 |
| C-C | [CH]=C + CN1C[CH]CC1 | 411.4 |
| C-H | C=CC1[CH]CN(C)C1 + [H] | 409.2 |
| C-H | [CH2]N1CCC(C=C)C1 + [H] | 385.7 |
| C-H | C=CC1C[CH]N(C)C1 + [H] | 383.8 |
| C-H | C=CC1[CH]N(C)CC1 + [H] | 380.5 |
| C-H | C=C[C]1CCN(C)C1 + [H] | 343.7 |
| C-N | C=CC1CC[N]C1 + [CH3] | 322.4 |

C=CC1CCN(C=C)C1:

| bond | radicals formed | enthalpy of homolysis (kJ/mol) |
| --- | --- | --- |
| C-H | [CH]=CN1CCC(C=C)C1 + [H] | 473.1 |
| C-H | [CH]=CC1CCN(C=C)C1 + [H] | 465.7 |
| C-H | C=[C]C1CCN(C=C)C1 + [H] | 453.6 |
| C-H | C=[C]N1CCC(C=C)C1 + [H] | 444.8 |
| C-C | [CH]=C + C=CN1C[CH]CC1 | 411.9 |
| C-H | C=CC1[CH]CN(C=C)C1 + [H] | 410.0 |
| C-N | C=CC1CC[N]C1 + [CH]=C | 395.6 |
| C-H | C=CC1C[CH]N(C=C)C1 + [H] | 372.1 |
| C-H | C=CC1[CH]N(C=C)CC1 + [H] | 370.8 |
| C-H | C=C[C]1CCN(C=C)C1 + [H] | 344.6 |

C=CC1CCN(C=O)C1:

| bond | radicals formed | enthalpy of homolysis (kJ/mol) |
| --- | --- | --- |
| C-H | [CH]=CC1CCN(C=O)C1 + [H] | 466.1 |
| C-H | C=[C]C1CCN(C=O)C1 + [H] | 454.0 |
| C-C | [CH]=C + O=CN1C[CH]CC1 | 416.0 |
| C-H | C=CC1[CH]CN(C=O)C1 + [H] | 415.9 |
| C-H | C=CC1CCN([C]=O)C1 + [H] | 392.3 |
| C-N | C=CC1CC[N]C1 + [CH]=O | 384.1 |
| C-H | C=CC1[CH]N(C=O)CC1 + [H] | 383.4 |
| C-H | C=CC1C[CH]N(C=O)C1 + [H] | 382.5 |
| C-H | C=C[C]1CCN(C=O)C1 + [H] | 351.5 |

C=CC1CCN(CN)C1:

| bond | radicals formed | enthalpy of homolysis (kJ/mol) |
| --- | --- | --- |
| C-H | [CH]=CC1CCN(CN)C1 + [H] | 467.2 |
| C-H | C=[C]C1CCN(CN)C1 + [H] | 452.5 |
| N-H | C=CC1CCN(C[NH])C1 + [H] | 423.9 |
| C-C | [CH]=C + NCN1C[CH]CC1 | 410.8 |
| C-H | C=CC1[CH]CN(CN)C1 + [H] | 408.6 |
| C-H | C=CC1CCN([CH]N)C1 + [H] | 386.2 |
| C-H | C=CC1C[CH]N(CN)C1 + [H] | 381.7 |
| C-H | C=CC1[CH]N(CN)CC1 + [H] | 380.1 |
| C-H | C=C[C]1CCN(CN)C1 + [H] | 343.4 |
| C-N | [CH2]N1CCC(C=C)C1 + [NH2] | 335.1 |
| C-N | C=CC1CC[N]C1 + [CH2]N | 307.2 |

C=CC1CCN(Cl)C1:

| bond | radicals formed | enthalpy of homolysis (kJ/mol) |
| --- | --- | --- |
| C-H | [CH]=CC1CCN(Cl)C1 + [H] | 466.1 |
| C-H | C=[C]C1CCN(Cl)C1 + [H] | 453.2 |
| C-C | [CH]=C + ClN1C[CH]CC1 | 411.9 |
| C-H | C=CC1[CH]CN(Cl)C1 + [H] | 410.5 |
| C-H | C=C[C]1CCN(Cl)C1 + [H] | 345.1 |
| Cl-N | C=CC1CC[N]C1 + [Cl] | 231.1 |

C=CN1CCC(C)C1:

| bond | radicals formed | enthalpy of homolysis (kJ/mol) |
| --- | --- | --- |
| C-H | [CH]=CN1CCC(C)C1 + [H] | 473.0 |
| C-H | C=[C]N1CCC(C)C1 + [H] | 444.6 |
| C-H | [CH2]C1CCN(C=C)C1 + [H] | 425.3 |
| C-H | C=CN1C[CH]C(C)C1 + [H] | 410.0 |
| C-H | C=CN1CC[C](C)C1 + [H] | 400.6 |
| C-N | [CH]=C + CC1CC[N]C1 | 396.8 |
| C-H | C=CN1[CH]CC(C)C1 + [H] | 373.1 |
| C-H | C=CN1[CH]C(C)CC1 + [H] | 371.8 |
| C-C | C=CN1C[CH]CC1 + [CH3] | 366.7 |